Conformers, computed (isolated molecules, atoms numbered as in the SMILES, hydrogens last, ±0.004 eV):

COC(=O)CNC(=O)[C@@H](N)C(F)F

| conformer | shape | energy above the lowest (eV) |
| --- | --- | --- |
| 1 | C1-O2-C3-O4 0°; O2-C3-C5-N6 -178°; C3-C5-N6-C7 -178°; C5-N6-C7-O8 -1°; N6-C7-C9-N10 12° | 0.000 |
| 2 | C1-O2-C3-O4 1°; O2-C3-C5-N6 170°; C3-C5-N6-C7 -73°; C5-N6-C7-O8 -11°; N6-C7-C9-N10 12° | 0.019 |
| 3 | C1-O2-C3-O4 -1°; O2-C3-C5-N6 -175°; C3-C5-N6-C7 94°; C5-N6-C7-O8 13°; N6-C7-C9-N10 21°; hydrogen bond N6-H···N10 2.15 Å | 0.026 |
| 4 | C1-O2-C3-O4 3°; O2-C3-C5-N6 8°; C3-C5-N6-C7 75°; C5-N6-C7-O8 9°; N6-C7-C9-N10 19° | 0.068 |
| 5 | C1-O2-C3-O4 2°; O2-C3-C5-N6 -7°; C3-C5-N6-C7 86°; C5-N6-C7-O8 8°; N6-C7-C9-N10 17°; hydrogen bond N6-H···N10 2.15 Å | 0.072 |

N[C@@H]1CCCC[C@@H](C(=O)O)CC1

| conformer | shape | energy above the lowest (eV) |
| --- | --- | --- |
| 1 | H13-N1-C2-C3 -174°; C6-C7-C8-O9 137°; C7-C8-O10-H25 -178° | 0.000 |
| 2 | H13-N1-C2-C3 -60°; C6-C7-C8-O9 107°; C7-C8-O10-H25 178° | 0.021 |
| 3 | H13-N1-C2-C3 -178°; C6-C7-C8-O9 27°; C7-C8-O10-H25 -177° | 0.032 |
| 4 | H13-N1-C2-C3 59°; C6-C7-C8-O9 24°; C7-C8-O10-H25 -177° | 0.046 |
| 5 | H13-N1-C2-C3 60°; C6-C7-C8-O9 137°; C7-C8-O10-H25 -178° | 0.047 |

N[C@@H]1CCCC[C@H](C(=O)O)CC1

| conformer | shape | energy above the lowest (eV) |
| --- | --- | --- |
| 1 | H13-N1-C2-C3 -177°; C6-C7-C8-O9 -26°; C7-C8-O10-H25 177° | 0.000 |
| 2 | H13-N1-C2-C3 -58°; C6-C7-C8-O9 -31°; C7-C8-O10-H25 177° | 0.033 |
| 3 | H13-N1-C2-C3 -49°; C6-C7-C8-O9 132°; C7-C8-O10-H25 -178° | 0.058 |
| 4 | H13-N1-C2-C3 -59°; C6-C7-C8-O9 119°; C7-C8-O10-H25 -179° | 0.059 |
| 5 | H13-N1-C2-C3 180°; C6-C7-C8-O9 116°; C7-C8-O10-H25 180° | 0.091 |

CC(=O)CCC(O)(O)Oc1ccccc1

| conformer | shape | energy above the lowest (eV) |
| --- | --- | --- |
| 1 | C1-C2-C4-C5 -164°; C2-C4-C5-C6 -85°; C4-C5-C6-O7 51°; C5-C6-O7-H23 25°; C5-C6-O8-H24 155°; hydrogen bond O7-H···O3 1.88 Å | 0.000 |
| 2 | C1-C2-C4-C5 176°; C2-C4-C5-C6 62°; C4-C5-C6-O7 156°; C5-C6-O7-H23 158°; C5-C6-O8-H24 43°; hydrogen bond O8-H···O3 1.78 Å | 0.005 |
| 3 | C1-C2-C4-C5 167°; C2-C4-C5-C6 70°; C4-C5-C6-O7 39°; C5-C6-O7-H23 -179°; C5-C6-O8-H24 39°; hydrogen bond O8-H···O3 1.79 Å | 0.029 |
| 4 | C1-C2-C4-C5 -164°; C2-C4-C5-C6 -77°; C4-C5-C6-O7 76°; C5-C6-O7-H23 -23°; C5-C6-O8-H24 178°; hydrogen bond O7-H···O3 1.78 Å | 0.030 |
| 5 | C1-C2-C4-C5 169°; C2-C4-C5-C6 69°; C4-C5-C6-O7 39°; C5-C6-O7-H23 -179°; C5-C6-O8-H24 40°; hydrogen bond O8-H···O3 1.79 Å | 0.030 |